**Isomers, computed (isolated molecules, 298.15 K)**

C12H12N2O2S (±3 kJ/mol):

isomer	enthalpy above the lowest of these (kJ/mol)
CC(=O)NCSC(=O)Cc1ccc(C#N)cc1	0.0
C[C@H](c1csc2ccncc12)[C@H]1O[C@@H]1/C=N/O	306.0
N[C@H](Cc1ccc([N+](=O)[O-])cc1)c1cccs1	308.2

C9H18O3SSi (±1 kJ/mol):

isomer	enthalpy above the lowest of these (kJ/mol)
C=C[C@H](O/C=C\[Si](C)(C)C)S(C)(=O)=O	0.0
C=C[C@H](O/C=C/[Si](C)(C)C)S(C)(=O)=O	3.9